## Proton affinity by substituent, calculated (isolated molecules, 298.15 K, from a machine-learned potential, ±0.03 eV)

{"substituent": "nitro", "molecule": "CC#CN(C(=O)O)[N+](=O)[O-]", "product": "CC#CN(C(O)=[OH+])[N+](=O)[O-]", "proton_affinity_ev": 8.264}
{"substituent": "trifluoromethyl", "molecule": "CC#CN(C(=O)O)C(F)(F)F", "product": "CC#CN(C(O)=[OH+])C(F)(F)F", "proton_affinity_ev": 8.328}
{"substituent": "cyanomethyl", "molecule": "CC#CN(CC#N)C(=O)O", "product": "CC#CN(CC#N)C(O)=[OH+]", "proton_affinity_ev": 8.458}
{"substituent": "4-cyanophenyl", "molecule": "CC#CN(C(=O)O)c1ccc(C#N)cc1", "product": "CC#CN(C(O)=[OH+])c1ccc(C#N)cc1", "proton_affinity_ev": 8.644}
{"substituent": "H", "molecule": "CC#CNC(=O)O", "product": "CC#CNC(O)=[OH+]", "proton_affinity_ev": 8.667}
{"substituent": "dihydroxyboryl", "molecule": "CC#CN(B(O)O)C(=O)O", "product": "CC#CN(B(O)O)C(O)=[OH+]", "proton_affinity_ev": 8.818}
{"substituent": "4-chlorophenyl", "molecule": "CC#CN(C(=O)O)c1ccc(Cl)cc1", "product": "CC#CN(C(O)=[OH+])c1ccc(Cl)cc1", "proton_affinity_ev": 8.863}